Reaction enthalpies from bond strengths, computed (gas phase, 298.15 K, bond dissociation enthalpies in kJ/mol, ±2 kJ/mol)

CN(C)CC(O)Cc1ccccc1 + hydrogen peroxide (OO) -> phenol (Oc1ccccc1) + CN(C)CC(O)CO; broken C-C in CN(C)CC(O)Cc1ccccc1 436, O-O in hydrogen peroxide (OO) 210; formed C-O in phenol (Oc1ccccc1) 466, C-O in CN(C)CC(O)CO 406; ΔH 646 - 872 = -226 kJ/mol

COC(=O)CC(O)CC(=O)OC + water (O) -> COC(=O)CC(O)O + methyl acetate (COC(C)=O); broken C-C in COC(=O)CC(O)CC(=O)OC 349, O-H in water (O) 496; formed C-O in COC(=O)CC(O)O 416, C-H in methyl acetate (COC(C)=O) 412; ΔH 845 - 828 = 17 kJ/mol

COC(=O)CC(O)CCN + hydrogen peroxide (OO) -> COC(=O)CC(O)CO + NCO; broken C-C in COC(=O)CC(O)CCN 353, O-O in hydrogen peroxide (OO) 210; formed C-O in COC(=O)CC(O)CO 406, C-O in NCO 387; ΔH 563 - 793 = -230 kJ/mol